Computed reaction energies (gas phase, 298.15 K, machine-learned potential, ±0.03 eV)

| reaction | type | heat of reaction (eV) | ΔG (eV) | log10 K |
| --- | --- | --- | --- | --- |
| CC(=O)C(=O)CS(C)(=O)=O + chlorine, ClCl ⇌ CC(=O)C(=O)C(Cl)S(C)(=O)=O + hydrogen chloride, Cl | chlorination of a saturated carbon | -0.986 | -0.956 | 16.2 |
| CC(=O)C(=O)CS(C)(=O)=O + methane, C ⇌ CC(=O)C(C)=O + dimethyl sulfone, CS(C)(=O)=O | exchange of groups with methane | -0.003 | -0.087 | 1.5 |